Effects of one substituent (computed, isolated molecules, 298.15 K, machine-learned potential, ±0.5 kcal/mol):

**Bond dissociation enthalpy**

{"substituent": "benzyl", "molecule": "Sc1ccc(Cc2ccccc2)cc1", "product": "Sc1c[c]c(Cc2ccccc2)cc1 + [H]", "bond_dissociation_enthalpy_kcal_per_mol": 112.5}
{"substituent": "carboxymethyl", "molecule": "O=C(O)Cc1ccc(S)cc1", "product": "O=C(O)Cc1[c]cc(S)cc1 + [H]", "bond_dissociation_enthalpy_kcal_per_mol": 113.0}
{"substituent": "phenyl", "molecule": "Sc1ccc(-c2ccccc2)cc1", "product": "Sc1c[c]c(-c2ccccc2)cc1 + [H]", "bond_dissociation_enthalpy_kcal_per_mol": 112.5}
{"substituent": "acetoxy", "molecule": "CC(=O)Oc1ccc(S)cc1", "product": "CC(=O)Oc1[c]cc(S)cc1 + [H]", "bond_dissociation_enthalpy_kcal_per_mol": 113.5}
{"substituent": "methyl", "molecule": "Cc1ccc(S)cc1", "product": "Cc1[c]cc(S)cc1 + [H]", "bond_dissociation_enthalpy_kcal_per_mol": 112.4}

{"substituent": "aminomethyl", "molecule": "NCCOC(=O)C(O)CN", "product": "NC[CH]C(=O)OCCN + [OH]", "bond_dissociation_enthalpy_kcal_per_mol": 92.5}
{"substituent": "acetoxy", "molecule": "CC(=O)OC(O)C(=O)OCCN", "product": "CC(=O)O[CH]C(=O)OCCN + [OH]", "bond_dissociation_enthalpy_kcal_per_mol": 94.4}
{"substituent": "methylthio", "molecule": "CSC(O)C(=O)OCCN", "product": "CS[CH]C(=O)OCCN + [OH]", "bond_dissociation_enthalpy_kcal_per_mol": 82.4}
{"substituent": "nitro", "molecule": "NCCOC(=O)C(O)[N+](=O)[O-]", "product": "NCCOC(=O)[CH][N+](=O)[O-] + [OH]", "bond_dissociation_enthalpy_kcal_per_mol": 96.5}
{"substituent": "chloro", "molecule": "NCCOC(=O)C(O)Cl", "product": "NCCOC(=O)[CH]Cl + [OH]", "bond_dissociation_enthalpy_kcal_per_mol": 92.1}

**Proton affinity**

{"substituent": "hydroxymethyl", "molecule": "CC(=O)OCC(N)CCO", "product": "CC(=O)OCC([NH3+])CCO", "proton_affinity_kcal_per_mol": 234.7}
{"substituent": "fluoro", "molecule": "CC(=O)OCC(N)CF", "product": "CC(=O)OCC([NH3+])CF", "proton_affinity_kcal_per_mol": 223.1}
{"substituent": "trifluoromethyl", "molecule": "CC(=O)OCC(N)CC(F)(F)F", "product": "CC(=O)OCC([NH3+])CC(F)(F)F", "proton_affinity_kcal_per_mol": 221.7}
{"substituent": "methylthio", "molecule": "CSCC(N)COC(C)=O", "product": "CSCC([NH3+])COC(C)=O", "proton_affinity_kcal_per_mol": 228.6}
{"substituent": "hydroxy", "molecule": "CC(=O)OCC(N)CO", "product": "CC(=O)OCC([NH3+])CO", "proton_affinity_kcal_per_mol": 228.0}